Calculated proton affinities (gas phase, 298.15 K, from a machine-learned potential, ±2 kJ/mol):

COC1CCC(=O)C(C=O)C1

ion formed,atom,proton affinity (kJ/mol)
COC1CCC(=[OH+])C(C=O)C1,O,872.7
C[OH+]C1CCC(=O)C(C=O)C1,O,864.0

COC1CCC(=O)C(Cc2ccccc2)C1

ion formed,atom,proton affinity (kJ/mol)
COC1CCC(=[OH+])C(Cc2ccccc2)C1,O,865.4
C[OH+]C1CCC(=O)C(Cc2ccccc2)C1,O,848.3

COC1CCC(=O)C(F)C1

ion formed,atom,proton affinity (kJ/mol)
COC1CCC(=[OH+])C(F)C1,O,842.7
C[OH+]C1CCC(=O)C(F)C1,O,820.7